Reaction energies, calculated (isolated molecules, 298.15 K, ±0.7 kcal/mol)

reaction: heat of reaction (kcal/mol) | Gibbs energy of reaction (kcal/mol)
- C=CC(OC(=O)CCC(C)Br)C(N)=O ⇌ C=CCCC(=O)OC(C=C)C(N)=O + hydrogen bromide (Br): 18.6 | 8.0
- C=CCCC(=O)OC(CC)CC ⇌ C=CCCC(=O)OC(C=C)CC + hydrogen ([H][H]): 31.3 | 22.8
- C=CCCC(=O)OC(CCl)C(C)Cl ⇌ C=CCCC(=O)OC(C=C)CCl + hydrogen chloride (Cl): 17.3 | 6.6